Calculated electron affinities of radicals (isolated molecules, 298.15 K, ±0.02 eV):

radical: anion, electron affinity (eV)
- [NH]CC1NC1Cl: [NH-]CC1NC1Cl, 1.554
- COCC(C)C[NH]: COCC(C)C[NH-], 0.820
- COC1CC[N]CN1: COC1CC[N-]CN1, 1.159
- COC1CCNC[N]1: COC1CCNC[N-]1, 1.302
- N#C[CH]OCC(=O)O: N#C[CH-]OCC(=O)O, 1.826
- N#CCO[CH]C(=O)O: N#CCO[CH-]C(=O)O, 2.050
- N#CCOCC([O])=O: N#CCOCC(=O)[O-], 4.106
- [O]c1ccc(O)o1: [O-]c1ccc(O)o1, 1.487
- C[CH]S(=O)(=O)NCBr: C[CH-]S(=O)(=O)NCBr, 2.114
- CC(C)[N]c1nnsn1: CC(C)[N-]c1nnsn1, 2.588
- O=C(OCF)[C](O)S: O=C(OCF)[C-](O)S, 1.861
- O=C(OCF)C(O)[S]: O=C(OCF)C(O)[S-], 2.971
- [CH2]C(=O)C=[N+]=[N-]: [CH2-]C(=O)C=[N+]=[N-], 1.969